Computed positions (bohr) and forces (hartree/bohr, ±0.00018), distorted molecules. Atoms in the order of the SMILES, hydrogens last

**C#C[C@@H](F)Cc1ccc(C)cc1**

Energy above the relaxed shape: 0.1462 hartree

atom x y z Fx Fy Fz
C1 5.543 1.480 -4.261 0.0018 0.0253 -0.0782
C2 5.493 0.814 -2.201 -0.0121 -0.0617 0.1873
C3 5.408 -0.001 0.844 0.0078 0.1140 -0.1204
F4 7.713 0.941 1.533 0.0042 -0.0261 0.0257
C5 3.351 1.520 1.992 0.0215 0.0823 0.0040
C6 0.774 0.802 1.167 0.0261 -0.0739 0.0807
C7 -0.087 -1.474 2.627 -0.0802 0.0776 -0.1171
C8 -2.549 -2.176 1.740 -0.0032 -0.0245 0.0195
C9 -4.092 -1.012 -0.164 0.0476 0.0377 0.0265
C10 -6.804 -1.679 -0.797 0.0534 -0.0774 -0.0231
C11 -2.930 1.184 -1.246 -0.0253 -0.0556 0.0128
C12 -0.535 1.978 -0.709 -0.0922 -0.1717 0.1187
H13 5.370 1.690 -6.127 -0.0007 0.0137 -0.0585
H14 4.941 -1.847 0.691 0.0093 -0.0694 0.0170
H15 3.841 1.419 4.047 -0.0201 0.0016 -0.0098
H16 3.595 3.732 1.408 0.0042 -0.0528 0.0157
H17 0.775 -2.444 4.070 0.0246 -0.0145 0.0286
H18 -3.308 -3.842 2.706 -0.0045 0.0033 -0.0051
H19 -6.927 -1.491 -2.852 -0.0154 0.0151 0.0057
H20 -8.140 -0.840 0.408 -0.0195 0.0119 0.0065
H21 -6.863 -3.895 -0.686 -0.0076 0.0394 0.0082
H22 -3.945 1.966 -2.713 -0.0193 0.0253 -0.0296
H23 0.192 3.249 -1.529 0.0997 0.1803 -0.1149

**C#CCc1ccc(C(F)(F)F)[nH]1**

Energy above the relaxed shape: 0.0552 hartree

atom x y z Fx Fy Fz
C1 -2.240 -6.252 -0.035 0.2148 0.1346 0.0717
C2 -0.152 -5.090 0.574 -0.1764 -0.0990 -0.0521
C3 1.755 -3.507 1.354 0.0761 -0.0073 0.0330
C4 1.524 -0.854 0.915 -0.0303 0.0944 -0.0217
C5 2.864 1.293 1.755 -0.0219 -0.0150 -0.0170
C6 1.669 3.517 0.712 -0.0035 -0.0310 0.0028
C7 -0.411 2.643 -0.626 0.0070 0.0251 -0.0217
C8 -2.331 3.994 -2.215 -0.0008 0.0469 0.0263
F9 -1.875 6.649 -2.020 -0.0037 -0.0519 -0.0178
F10 -2.451 3.284 -4.690 -0.0016 0.0125 0.0357
F11 -4.648 3.745 -1.106 0.0119 -0.0060 -0.0242
N12 -0.469 0.121 -0.568 0.0171 -0.0572 0.0166
H13 -3.612 -7.259 -0.618 -0.0911 -0.0677 -0.0381
H14 2.189 -3.762 3.369 -0.0055 -0.0034 -0.0004
H15 3.536 -4.115 0.478 -0.0003 -0.0031 -0.0023
H16 4.471 1.144 2.970 0.0055 0.0057 0.0029
H17 2.269 5.430 0.885 0.0002 0.0071 0.0021
H18 -1.672 -1.130 -1.420 0.0024 0.0154 0.0043